**Calculated tautomers (isolated molecules, 298.15 K, from a machine-learned potential, ±0.4 kcal/mol)**

tautomer A,tautomer B,ΔH (A to B) (kcal/mol),ΔG (A to B) (kcal/mol)
COCN=CC(N)=O,COCN=CC(=N)O,10.5,11.2